Calculated conformers of CC[C@@H]1[C@@H](C(=O)c2cccnc2N)CCN[C@@H]1C#N (isolated molecules, atoms numbered as in the SMILES, hydrogens last, ±0.1 kcal/mol):

conformer  shape                                                                                                                                                                   ΔE (kcal/mol)
1          C1-C2-C3-C4 -178°; C3-C4-C5-O6 34°; C4-C5-C7-C8 0°; N11-C12-N13-H30 -179°; C2 on C3 equatorial; C5 on C4 equatorial; C18 on C17 axial; hydrogen bond N13-H···O6 1.90 Å  0.00
2          C1-C2-C3-C4 35°; C3-C4-C5-O6 29°; C4-C5-C7-C8 4°; N11-C12-N13-H30 0°; C2 on C3 equatorial; C5 on C4 equatorial; C18 on C17 axial; hydrogen bond N13-H···O6 1.90 Å       1.71
3          C1-C2-C3-C4 -135°; C3-C4-C5-O6 17°; C4-C5-C7-C8 6°; N11-C12-N13-H30 175°; C2 on C3 axial; C5 on C4 axial; C18 on C17 equatorial; hydrogen bond N13-H···O6 1.91 Å        4.16
4          C1-C2-C3-C4 -60°; C3-C4-C5-O6 29°; C4-C5-C7-C8 -1°; N11-C12-N13-H30 -179°; hydrogen bond N13-H···O6 1.90 Å                                                              4.85